## Calculated geometry (gas phase, Å, at the energy minimum)

21
C8H10O3
O -2.1904 -1.2405 1.8692
C -2.1722 -1.5670 0.7098
C 0.9081 1.0185 0.0156
H 0.3462 -1.4008 1.3789
O -1.1026 -1.3921 -0.0894
H -3.5617 -1.6044 -0.9019
C 1.6028 2.2647 -0.3092
H -0.7144 1.2454 1.5419
C -0.0892 0.6960 0.8549
H -2.9963 -3.1883 -0.3938
C -3.3042 -2.2083 -0.0347
O 1.9884 2.4220 -1.6840
H 0.8186 -0.5746 -1.5078
H 1.2094 3.1658 0.1462
C 3.0135 2.2524 -0.7110
H 3.6212 3.1277 -0.5221
H 2.1010 -0.8422 -0.2976
C 1.1213 -0.4007 -0.4782
H -4.1590 -2.3044 0.6246
H 3.5371 1.3058 -0.7607
C 0.0223 -0.7751 0.5494
SMILES: CC(=O)O[C@@H]1C=C([C@H]2CO2)C1

19
C7H9FO2
H 0.0426 -0.2001 2.1906
C 1.0471 1.2668 -0.1212
H -3.6123 -1.5871 -1.7543
C 3.0230 0.3422 1.2849
O -0.9315 0.1175 -0.9822
H -1.9784 -1.7481 -2.4494
H -1.0328 1.3898 0.6371
C 1.6402 0.4681 0.7762
C -2.1084 -0.4906 -0.7361
C 0.3688 -0.2692 1.1541
C -2.6916 -1.0668 -1.9909
F 3.8466 1.2709 0.6761
O -2.6040 -0.5490 0.3601
C -0.3209 0.7148 0.1663
H -2.8860 -0.2664 -2.7018
H 3.4249 -0.6514 1.0792
H 1.3993 2.0507 -0.7726
H 0.3165 -1.3044 0.8211
H 3.0570 0.5123 2.3627
SMILES: CC(=O)O[C@@H]1C=C(CF)C1

29
C13H14O2
C -0.0428 -1.0197 0.5174
C 1.8804 1.4953 -3.2654
H 1.1841 -0.0996 2.1582
H -0.8543 -1.2230 -3.1473
H 0.8149 2.4143 -1.6454
H -0.6975 -1.8872 0.5860
C -0.4692 -0.4021 4.1329
H -0.8747 1.8209 1.6929
H 2.7354 0.3514 -4.8714
H -2.0607 0.0350 -1.5373
H -1.0994 -0.7197 6.1361
C -1.1514 -1.2293 5.1811
C -1.2363 0.6895 -1.2455
C -0.6019 0.8573 1.2894
O -0.4828 -1.0271 2.9423
O 0.0296 0.6803 4.3087
C -0.7225 0.2694 0.0882
H 0.9805 -1.3902 -4.7907
C -0.0869 -0.4601 -3.1787
C 0.8483 1.5843 -2.3398
C 1.9330 0.4231 -4.1512
H 0.8706 -1.2847 -0.0146
H 2.6431 2.2607 -3.2951
H -0.6741 -2.2045 5.2470
C 0.1531 -0.3054 1.8773
H -1.6274 1.7055 -1.1787
C 0.9470 -0.5548 -4.1055
C -0.1482 0.6095 -2.2891
H -2.1898 -1.3890 4.8984
SMILES: CC(=O)O[C@@H]1C=C(Cc2ccccc2)C1

18
C6H9NO2
C 0.8861 1.2091 1.0456
H -1.7215 -2.9669 1.4991
C -0.6364 -1.9471 -0.0204
H -2.0277 -3.5449 -0.1570
H 0.9442 3.9083 0.2814
C 0.6305 0.7226 -0.9937
C -1.8590 -2.6707 0.4613
H 1.0428 1.4528 2.0843
H 1.6106 -0.7729 0.3418
O -0.4157 -0.8352 0.6997
H -2.7197 -2.0070 0.4196
H 1.4054 0.5403 -1.7367
C 0.7597 -0.0951 0.3209
C 0.8267 1.9206 -0.0977
H 0.5459 3.5178 -1.3003
N 1.0138 3.2310 -0.4586
O 0.0670 -2.2996 -0.9341
H -0.3527 0.6368 -1.4551
SMILES: CC(=O)O[C@@H]1C=C(N)C1

25
C11H11NO2
H -0.4043 3.1728 -0.8163
H -1.5210 -0.7662 1.9952
H 4.3693 2.1918 -0.7442
C 3.3032 2.3776 -0.7476
C -2.6289 -3.9527 -0.0791
H 1.3040 4.7810 -1.5991
C 2.4232 1.4041 -0.2879
O -1.1694 -3.2377 1.6989
N 2.9177 3.5674 -1.2104
C 0.6442 2.9111 -0.7818
C 1.6016 3.8119 -1.2204
C 0.1076 0.6670 0.1696
C 1.0554 1.6667 -0.2999
H 0.6730 -1.4671 0.0411
H -3.6833 -3.6915 -0.0139
H -2.0434 1.2836 0.0437
H -2.3399 -3.9005 -1.1261
C 0.3323 -0.7167 0.7528
O -1.9260 -1.7296 0.2172
H 2.7985 0.4561 0.0721
H -2.4700 -4.9523 0.3085
C -1.2086 -0.7340 0.9531
H 0.9236 -0.7791 1.6649
C -1.2337 0.6112 0.2859
C -1.8251 -2.9751 0.7238
SMILES: CC(=O)O[C@@H]1C=C(c2ccncc2)C1

26
C9H15NO
C 0.5410 -2.1572 0.2424
H 2.2677 -0.7211 0.2221
H -0.9251 1.5018 -1.6242
H 0.8713 3.1178 1.2250
H -0.2698 3.0253 -1.0128
C -0.5073 -1.1894 0.7508
N -0.8874 -2.7470 -1.6283
C 0.1781 -3.1165 -0.8679
H -2.2672 1.1980 0.5097
H -1.3550 -1.8752 -1.4677
H 1.0841 -2.7203 0.9980
C 1.0221 2.0385 1.1817
C -1.4470 1.6530 1.0660
H -1.1010 -3.2894 -2.4441
C 1.3029 -0.8779 -0.2585
H -1.4349 -1.3480 1.2841
H 1.4250 -0.8228 -1.3403
H 1.0542 1.6540 2.2011
H 0.8234 1.7446 -1.5436
H -1.4587 1.2524 2.0799
H -1.6300 2.7264 1.1224
C -0.1205 1.9451 -1.0362
C -0.1095 1.3802 0.3868
C 0.1401 -0.0920 0.3225
H 1.9893 1.8506 0.7146
O 0.8143 -4.1308 -1.0833
SMILES: CC(C)(C)C1=C[C@@H](C(N)=O)C1